## Bond dissociation enthalpy by substituent, calculated (isolated molecules, 298.15 K, ±0.5 kcal/mol)

| substituent | molecule | product | bond dissociation enthalpy (kcal/mol) |
| --- | --- | --- | --- |
| vinyl | C=CCOC(=O)COP(=O)(OC)OC | [CH2]C=C + COP(=O)(OC)OCC([O])=O | 77.2 |
| methylthio | COP(=O)(OC)OCC(=O)OCSC | COP(=O)(OC)OCC([O])=O + [CH2]SC | 83.5 |
| chloro | COP(=O)(OC)OCC(=O)OCCl | COP(=O)(OC)OCC([O])=O + [CH2]Cl | 89.1 |
| H | COC(=O)COP(=O)(OC)OC | [CH3] + COP(=O)(OC)OCC([O])=O | 90.8 |
| carbamoyl | COP(=O)(OC)OCC(=O)OCC(N)=O | COP(=O)(OC)OCC([O])=O + [CH2]C(N)=O | 92.2 |

| substituent | molecule | product | bond dissociation enthalpy (kcal/mol) |
| --- | --- | --- | --- |
| acetoxy | CC(=O)NCC(=O)NCOC(C)=O | CC(=O)N[CH]C(=O)NCOC(C)=O + [H] | 84.1 |
| carbamoyl | CC(=O)NCC(=O)NCC(N)=O | CC(=O)N[CH]C(=O)NCC(N)=O + [H] | 85.2 |
| acetyl | CC(=O)CNC(=O)CNC(C)=O | CC(=O)CNC(=O)[CH]NC(C)=O + [H] | 85.4 |
| cyano | CC(=O)NCC(=O)NCC#N | CC(=O)N[CH]C(=O)NCC#N + [H] | 86.5 |
| hydroxymethyl | CC(=O)NCC(=O)NCCO | CC(=O)N[CH]C(=O)NCCO + [H] | 87.2 |

| substituent | molecule | product | bond dissociation enthalpy (kcal/mol) |
| --- | --- | --- | --- |
| 4-aminophenyl | Nc1ccc(C(Br)CC(F)F)cc1 | Nc1ccc([C](Br)CC(F)F)cc1 + [H] | 87.4 |
| methoxycarbonyl | COC(=O)C(Br)CC(F)F | COC(=O)[C](Br)CC(F)F + [H] | 92.7 |
| dimethylphosphino | CP(C)C(Br)CC(F)F | CP(C)[C](Br)CC(F)F + [H] | 94.3 |
| methylsulfonyl | CS(=O)(=O)C(Br)CC(F)F | CS(=O)(=O)[C](Br)CC(F)F + [H] | 96.7 |
| carboxymethyl | O=C(O)CC(Br)CC(F)F | O=C(O)C[C](Br)CC(F)F + [H] | 97.5 |